Bonds broken and formed (calculated, isolated molecules, 298.15 K, bond dissociation enthalpies in kcal/mol, ±0.4 kcal/mol):

FCOCS + ammonia, N → NCOCS + hydrogen fluoride, F; broken C-F in FCOCS 116.3, N-H in ammonia, N 107.2; formed C-N in NCOCS 88.7, F-H in hydrogen fluoride, F 136.3; ΔH 223.5 - 225.0 = -1.5 kcal/mol